# Calculated bonds broken and formed (isolated molecules, 298.15 K, bond dissociation enthalpies in kJ/mol, ±2 kJ/mol)

CSc1ncccc1Cl + hydrogen peroxide (OO) → CSc1ncc(O)cc1Cl + water (O); broken C-H in CSc1ncccc1Cl 477.3, O-O in hydrogen peroxide (OO) 209.5; formed C-O in CSc1ncc(O)cc1Cl 463.8, H-O in water (O) 496.4; ΔH 686.8 - 960.2 = -273.4 kJ/mol